**Conformers, calculated (isolated molecules, atoms numbered as in the SMILES, hydrogens last, ±0.1 kcal/mol)**

**CSCCCCCS(C)(=O)=O**

conformer: shape | energy above the lowest (kcal/mol)
1: C1-S2-C3-C4 -61°; S2-C3-C4-C5 -57°; C3-C4-C5-C6 -167°; C4-C5-C6-C7 -55°; C5-C6-C7-S8 -63° | 0.00
2: C1-S2-C3-C4 -178°; S2-C3-C4-C5 -64°; C3-C4-C5-C6 -175°; C4-C5-C6-C7 -179°; C5-C6-C7-S8 -178° | 0.56
3: C1-S2-C3-C4 -179°; S2-C3-C4-C5 58°; C3-C4-C5-C6 59°; C4-C5-C6-C7 -179°; C5-C6-C7-S8 100° | 0.70
4: C1-S2-C3-C4 71°; S2-C3-C4-C5 177°; C3-C4-C5-C6 176°; C4-C5-C6-C7 63°; C5-C6-C7-S8 177° | 0.78
5: C1-S2-C3-C4 -72°; S2-C3-C4-C5 -66°; C3-C4-C5-C6 -176°; C4-C5-C6-C7 -67°; C5-C6-C7-S8 -179° | 0.85

**CSCCCCCSC**

1: C1-S2-C3-C4 176°; S2-C3-C4-C5 56°; C3-C4-C5-C6 56°; C4-C5-C6-C7 175°; C5-C6-C7-S8 58° | 0.00
2: C1-S2-C3-C4 -70°; S2-C3-C4-C5 -177°; C3-C4-C5-C6 179°; C4-C5-C6-C7 -179°; C5-C6-C7-S8 178° | 0.35
3: C1-S2-C3-C4 -68°; S2-C3-C4-C5 -62°; C3-C4-C5-C6 -179°; C4-C5-C6-C7 -179°; C5-C6-C7-S8 -179° | 0.38
4: C1-S2-C3-C4 180°; S2-C3-C4-C5 180°; C3-C4-C5-C6 179°; C4-C5-C6-C7 180°; C5-C6-C7-S8 177° | 0.47
5: C1-S2-C3-C4 -64°; S2-C3-C4-C5 -56°; C3-C4-C5-C6 -61°; C4-C5-C6-C7 -176°; C5-C6-C7-S8 179° | 0.52

**CSCCCCC[N+](=O)[O-]**

1: C1-S2-C3-C4 59°; S2-C3-C4-C5 51°; C3-C4-C5-C6 57°; C4-C5-C6-C7 177°; C5-C6-C7-N8 -63° | 0.00
2: C1-S2-C3-C4 73°; S2-C3-C4-C5 67°; C3-C4-C5-C6 -177°; C4-C5-C6-C7 180°; C5-C6-C7-N8 62° | 0.23
3: C1-S2-C3-C4 176°; S2-C3-C4-C5 55°; C3-C4-C5-C6 55°; C4-C5-C6-C7 177°; C5-C6-C7-N8 -63° | 0.33
4: C1-S2-C3-C4 179°; S2-C3-C4-C5 -179°; C3-C4-C5-C6 -179°; C4-C5-C6-C7 -178°; C5-C6-C7-N8 -61° | 0.46
5: C1-S2-C3-C4 -68°; S2-C3-C4-C5 -62°; C3-C4-C5-C6 -177°; C4-C5-C6-C7 -179°; C5-C6-C7-N8 -179° | 0.62

**FCCCCCF**

1: F1-C2-C3-C4 -63°; C2-C3-C4-C5 -179°; C3-C4-C5-C6 -180°; C4-C5-C6-F7 63° | 0.00
2: F1-C2-C3-C4 -64°; C2-C3-C4-C5 174°; C3-C4-C5-C6 62°; C4-C5-C6-F7 58° | 0.06
3: F1-C2-C3-C4 -57°; C2-C3-C4-C5 -58°; C3-C4-C5-C6 -62°; C4-C5-C6-F7 73° | 0.35
4: F1-C2-C3-C4 -180°; C2-C3-C4-C5 -174°; C3-C4-C5-C6 -65°; C4-C5-C6-F7 -176° | 1.18
5: F1-C2-C3-C4 176°; C2-C3-C4-C5 61°; C3-C4-C5-C6 61°; C4-C5-C6-F7 176° | 1.81

**FCCCCCS**

1: F1-C2-C3-C4 63°; C2-C3-C4-C5 -180°; C3-C4-C5-C6 180°; C4-C5-C6-S7 178°; C5-C6-S7-H18 63° | 0.00
2: F1-C2-C3-C4 -63°; C2-C3-C4-C5 178°; C3-C4-C5-C6 179°; C4-C5-C6-S7 -65°; C5-C6-S7-H18 -66° | 0.14
3: F1-C2-C3-C4 64°; C2-C3-C4-C5 -174°; C3-C4-C5-C6 -60°; C4-C5-C6-S7 -59°; C5-C6-S7-H18 -60° | 0.27
4: F1-C2-C3-C4 60°; C2-C3-C4-C5 65°; C3-C4-C5-C6 176°; C4-C5-C6-S7 179°; C5-C6-S7-H18 64° | 0.49
5: F1-C2-C3-C4 -62°; C2-C3-C4-C5 176°; C3-C4-C5-C6 65°; C4-C5-C6-S7 178°; C5-C6-S7-H18 -61° | 0.58

**N#CCCCCCCN**

1: C2-C3-C4-C5 58°; C3-C4-C5-C6 63°; C4-C5-C6-C7 180°; C5-C6-C7-C8 178°; C6-C7-C8-N9 -62° | 0.00
2: C2-C3-C4-C5 63°; C3-C4-C5-C6 -179°; C4-C5-C6-C7 -178°; C5-C6-C7-C8 -177°; C6-C7-C8-N9 -63° | 0.01
3: C2-C3-C4-C5 -179°; C3-C4-C5-C6 180°; C4-C5-C6-C7 -179°; C5-C6-C7-C8 177°; C6-C7-C8-N9 64° | 0.24
4: C2-C3-C4-C5 -177°; C3-C4-C5-C6 -65°; C4-C5-C6-C7 -173°; C5-C6-C7-C8 -61°; C6-C7-C8-N9 -55° | 0.47
5: C2-C3-C4-C5 -56°; C3-C4-C5-C6 -60°; C4-C5-C6-C7 -176°; C5-C6-C7-C8 179°; C6-C7-C8-N9 65° | 0.47